Calculated conformers of CC(=O)C/C=N\OC(=O)CS (isolated molecules, atoms numbered as in the SMILES, hydrogens last, machine-learned potential, ±0.4 kJ/mol)

| conformer | shape | ΔE (kJ/mol) |
| --- | --- | --- |
| 1 | C1-C2-C4-C5 -179°; C2-C4-C5-N6 -179°; C5-N6-O7-C8 179°; N6-O7-C8-O9 -177°; O7-C8-C10-S11 77° | 0.0 |
| 2 | C1-C2-C4-C5 44°; C2-C4-C5-N6 55°; C5-N6-O7-C8 -170°; N6-O7-C8-O9 0°; O7-C8-C10-S11 -74° | 1.4 |
| 3 | C1-C2-C4-C5 177°; C2-C4-C5-N6 179°; C5-N6-O7-C8 -178°; N6-O7-C8-O9 179°; O7-C8-C10-S11 -174° | 2.8 |
| 4 | C1-C2-C4-C5 76°; C2-C4-C5-N6 -95°; C5-N6-O7-C8 175°; N6-O7-C8-O9 176°; O7-C8-C10-S11 -75° | 3.9 |